## Geometry (calculated, gas phase, Å, at the energy minimum)

### CC(C)(C)c1cnn(CS(N)(=O)=O)n1, C7H14N4O2S

Rotational constants (GHz): 1.605, 0.308, 0.297

28
C7H14N4O2S
N -1.4068 0.3917 0.4731
C 0.6612 0.1147 0.2487
H -2.8703 -0.9624 0.9454
H 3.2667 -1.6207 1.6375
C 1.9384 -1.7494 -0.7489
N -3.7134 1.7748 -1.3208
H 2.3553 -0.2878 2.3591
O -5.0203 -0.1901 -0.6475
C 3.0792 0.4047 -0.1971
H -3.2757 0.7358 1.3424
H 1.5368 -1.8032 1.9644
H -2.7877 2.1869 -1.3409
H 1.7204 -1.3981 -1.7574
H 2.8970 -2.2695 -0.7635
H -4.3663 2.2936 -0.7515
H 0.9376 2.2695 -0.3423
S -3.6800 0.1949 -0.9377
C -2.7953 0.0729 0.6270
H 3.1477 1.2482 0.4911
C 1.9953 -0.5786 0.2355
C 2.3059 -1.1047 1.6387
H 4.0461 -0.0975 -0.2096
H 2.8868 0.7892 -1.1993
N -0.4623 -0.5329 0.5672
H 1.1619 -2.4555 -0.4601
N -0.9985 1.5968 0.0978
O -2.8779 -0.4665 -1.9064
C 0.3182 1.4431 -0.0450

### c1ccc2nnc(SCC3CCCCC3)cc2c1, C15H18N2S

Rotational constants (GHz): 0.814, 0.180, 0.168

36
C15H18N2S
H 0.9775 -0.3411 0.5328
H 2.9168 1.4692 -0.9643
C -0.7241 1.1079 -1.3349
H 4.2257 -0.4782 2.8459
C 3.0000 -1.0077 0.3929
H 1.4617 1.8090 1.6739
H -4.6457 2.3367 -1.2723
H -6.4656 0.7572 -1.7838
C -5.4376 0.4235 -1.7989
H 3.7640 -2.5900 1.6480
H 1.1975 -0.2162 3.0780
H -3.6128 -2.4059 -2.3760
C 1.9969 0.8859 -0.8805
H 3.1870 1.5015 1.5289
S 0.6864 2.1187 -1.0649
H 2.0358 -2.3189 1.7908
C 1.9668 0.1176 0.4336
C 2.2105 1.0160 1.6421
H 2.3784 0.8689 3.7906
C -3.0808 0.8648 -1.5373
H -2.1010 2.7224 -1.0055
C -1.9789 1.6788 -1.2646
H 1.9377 0.2083 -1.7291
C -2.8025 -0.4873 -1.8478
C 2.1943 0.2132 2.9384
C 3.2223 -0.9122 2.8999
C 3.0000 -1.8122 1.6892
C -3.8637 -1.3820 -2.1399
N -0.5237 -0.2029 -1.6313
H 2.7976 -1.6602 -0.4588
H 3.1795 -1.4977 3.8196
C -4.4316 1.3044 -1.5141
N -1.5390 -0.9840 -1.8772
H 3.9931 -0.5713 0.2356
C -5.1536 -0.9315 -2.1173
H -5.9687 -1.6045 -2.3414

### N#Cc1ccc(-c2ccc(O)cc2)cc1, C13H9NO

Rotational constants (GHz): 2.861, 0.242, 0.227

24
C13H9NO
C 0.0924 -0.6830 -0.1294
C 0.9527 2.9792 0.2390
C -0.2785 3.5144 0.6039
C 0.3329 -3.4326 -0.6001
C 1.2336 -1.3812 0.2788
C 1.0665 1.6181 0.0056
C -1.3880 2.6853 0.7277
H -1.2327 5.0971 1.0700
C 1.3588 -2.7420 0.0474
C -1.2628 1.3235 0.4854
H -1.5993 -3.2868 -1.5241
N 0.5658 -5.9769 -1.0366
H 1.8026 3.6379 0.1366
H -2.3446 3.0993 1.0210
O -0.3363 4.8564 0.8266
H 2.2396 -3.2757 0.3730
H -1.8028 -0.8612 -1.1244
H 2.0198 -0.8568 0.8036
C -0.0364 0.7659 0.1223
C -0.9249 -1.3891 -0.7794
C -0.8126 -2.7505 -1.0139
H 2.0228 1.2136 -0.2969
H -2.1274 0.6852 0.6058
C 0.4589 -4.8401 -0.8416

### O=[N+]([O-])/C=C(\O)Cc1ccc(C(F)(F)F)cc1, C10H8F3NO3

Rotational constants (GHz): 1.028, 0.191, 0.176

25
C10H8F3NO3
F -3.4568 -1.9604 -2.2563
H -0.3901 0.6731 1.6727
F -2.2903 -1.4948 -4.0023
H 2.5841 1.2610 3.3093
O 2.8677 0.8973 2.4395
C 0.8025 -0.2038 -0.4229
C 2.0230 0.0844 0.4030
H 0.7486 1.7416 -1.3266
C -0.9596 -1.7138 -1.1023
H 2.6110 -0.8234 0.5507
C -0.8649 0.5158 -2.0191
C 0.5043 0.8777 2.2298
C 0.1758 -1.4462 -0.3488
C -2.6654 -1.0318 -2.8008
O 1.2465 1.6862 4.2524
H 2.6759 0.7935 -0.1091
F -3.4119 0.0548 -3.0200
H -1.4396 -2.6792 -1.0422
H 0.5792 -2.2108 0.3017
N 0.2698 1.4157 3.5239
C 0.2704 0.7732 -1.2625
O -0.8851 1.5913 3.8695
C -1.4772 -0.7297 -1.9363
C 1.7548 0.6517 1.7651
H -1.2728 1.2764 -2.6683

### N#CCC[SiH2]C(=O)O, C4H7NO2Si

Rotational constants (GHz): 2.859, 0.928, 0.910

15
C4H7NO2Si
C 0.5977 1.4777 -1.0690
C 0.4137 -1.0001 1.3728
H 1.1228 -0.1734 1.3952
C 0.0024 -1.3096 -0.0753
H 1.0107 3.1833 -1.7317
O 1.6682 1.3777 -0.5146
H 0.9015 -1.8633 1.8242
H 0.8929 -1.6227 -0.6237
N -1.6724 -0.3818 2.8322
H -1.0778 -0.2674 -2.3920
H -1.9352 0.6882 -0.3389
H -0.6927 -2.1509 -0.0924
O 0.2613 2.5714 -1.7828
Si -0.7540 0.1217 -1.0090
C -0.7391 -0.6507 2.2049

### CCc1ccc2ccc(NC(C)=O)cc2n1, C13H14N2O

Rotational constants (GHz): 1.496, 0.235, 0.208

30
C13H14N2O
C -1.1064 -1.0574 1.1614
C -0.7467 0.1559 0.6168
H 0.5623 -3.1315 -0.9380
C 0.0986 0.2204 -0.5080
C -2.4329 -2.0843 3.0269
H 0.7845 3.5729 -2.2915
C 1.4165 -0.8770 -2.2124
C 1.5862 2.8820 -2.5456
H 3.1704 4.3381 -2.2635
C 0.5774 -0.9814 -1.0808
H -3.9332 -2.4707 4.4739
H 2.7944 3.3811 -0.8262
H -2.6182 -1.4444 5.0507
H -0.9140 -3.2043 1.0333
H 1.7972 -1.7753 -2.6810
H -3.8599 -0.7602 3.9949
N -1.9558 -1.0372 2.2796
H -2.2302 -0.1198 2.5844
N 0.4183 1.4537 -1.0002
C -3.2736 -1.6526 4.2054
H 1.6884 2.8643 -3.6319
H 3.7097 2.6615 -2.1503
C 1.7282 0.3623 -2.6962
H -1.0998 1.0897 1.0353
H 2.3637 0.4817 -3.5628
C 1.2028 1.5160 -2.0541
C 2.8960 3.3456 -1.9098
C 0.1955 -2.2117 -0.5014
O -2.1936 -3.2524 2.7963
C -0.6259 -2.2650 0.5948